## Calculated bond dissociation enthalpies of CSCC(C)C(N)=O (gas phase, 298.15 K, ±0.5 kcal/mol)

bond: radicals formed | bond dissociation enthalpy (kcal/mol)
C-S: methyl radical ([CH3]) + CC(C[S])C(N)=O | 73.7
C-S: C[S] + [CH2]C(C)C(N)=O | 74.3
C-C: [CH2]SC + C[CH]C(N)=O | 75.6
C-C: CSC[CH]C(N)=O + methyl radical ([CH3]) | 82.3
C-C: C[CH]CSC + N[C]=O | 85.0
C-N: CSCC(C)[C]=O + amino radical ([NH2]) | 99.4
C-H: [CH2]SCC(C)C(N)=O + hydrogen atom ([H]) | 93.4
C-H: CS[CH]C(C)C(N)=O + hydrogen atom ([H]) | 92.5
C-H: CSC[C](C)C(N)=O + hydrogen atom ([H]) | 90.1
C-H: [CH2]C(CSC)C(N)=O + hydrogen atom ([H]) | 102.0
N-H: CSCC(C)C([NH])=O + hydrogen atom ([H]) | 113.2